# Bond lengths and angles (calculated, gas phase, atoms numbered as in the SMILES, hydrogens last)

## O=C(N[C@H]1C[C@H]2CCCS[C@@H]2O1)c1ccccn1

bond	length (Å)
O1=C2	1.221
C2-N3	1.351
N3-C4	1.440
C4-C5	1.540
C5-C6	1.523
C6-C7	1.516
C7-C8	1.531
C8-C9	1.526
C9-S10	1.817
S10-C11	1.803
C11-O12	1.415
C2-C13	1.506
C13:C14	1.389
C14:C15	1.387
C15:C16	1.389
C16:C17	1.390
C17:N18	1.333
O12-C4	1.431
N18:C13	1.336
C11-C6	1.516

angle	value (degrees)
O1-C2-N3	125.1
O1-C2-C13	121.1
N3-C2-C13	113.8
C2-N3-C4	124.0
N3-C4-C5	114.1
N3-C4-O12	111.4
C5-C4-O12	107.0
C4-C5-C6	102.4
C5-C6-C7	118.7
C5-C6-C11	100.1
C7-C6-C11	111.4
C6-C7-C8	110.3
C7-C8-C9	113.4
C8-C9-S10	113.9

## O=C(N[C@H]1C[C@@H]2CCO[C@H]2C1)c1c[nH]nn1

bond	length (Å)
O1=C2	1.222
C2-N3	1.348
N3-C4	1.449
C4-C5	1.568
C5-C6	1.515
C6-C7	1.516
C7-C8	1.555
C8-O9	1.446
O9-C10	1.408
C10-C11	1.511
C2-C12	1.480
C12:C13	1.370
C13:N14	1.346
N14:N15	1.344
N15:N16	1.298
C11-C4	1.558
N16:C12	1.363
C10-C6	1.508

angle	value (degrees)
O1-C2-N3	124.3
O1-C2-C12	121.5
N3-C2-C12	114.1
C2-N3-C4	121.5
N3-C4-C5	112.8
N3-C4-C11	110.0
C5-C4-C11	106.8
C4-C5-C6	101.7
C5-C6-C7	129.1
C5-C6-C10	101.4
C7-C6-C10	100.1
C6-C7-C8	100.5
C7-C8-O9	107.9
C8-O9-C10	105.1

## O=C(N[C@H]1C[C@@H]2CCO[C@@H]2C1)c1c[nH]nn1

bond	length (Å)
O1=C2	1.222
C2-N3	1.348
N3-C4	1.444
C4-C5	1.531
C5-C6	1.532
C6-C7	1.537
C7-C8	1.519
C8-O9	1.419
O9-C10	1.425
C10-C11	1.521
C2-C12	1.480
C12:C13	1.370
C13:N14	1.346
N14:N15	1.344
N15:N16	1.298
C11-C4	1.524
N16:C12	1.363
C10-C6	1.559

angle	value (degrees)
O1-C2-N3	124.5
O1-C2-C12	121.4
N3-C2-C12	114.1
C2-N3-C4	121.8
N3-C4-C5	114.7
N3-C4-C11	112.8
C5-C4-C11	102.8
C4-C5-C6	103.6
C5-C6-C7	114.4
C5-C6-C10	105.2
C7-C6-C10	103.3
C6-C7-C8	102.7
C7-C8-O9	104.2
C8-O9-C10	106.8